Computed conformers (gas phase, atoms numbered as in the SMILES, hydrogens last, ±0.1 kcal/mol):

NN[C@@H]1CCCCCO1:

conformer	shape	ΔE (kcal/mol)
1	H10-N1-N2-C3 -27°; N1-N2-C3-C4 177°	0.00
2	H10-N1-N2-C3 166°; N1-N2-C3-C4 -174°	1.97
3	H10-N1-N2-C3 30°; N1-N2-C3-C4 73°	2.37
4	H10-N1-N2-C3 -77°; N1-N2-C3-C4 -174°	3.54
5	H10-N1-N2-C3 89°; N1-N2-C3-C4 178°; hydrogen bond N1-H···O9 2.28 Å	3.77

NN[C@@H]1CCCCN(C(N)=O)[C@H]1S:

conformer	shape	ΔE (kcal/mol)
1	H14-N1-N2-C3 -85°; N1-N2-C3-C4 -165°; C7-N8-C9-N10 -7°; N8-C9-N10-H26 -169°; N8-C12-S13-H29 -73°	0.00
2	H14-N1-N2-C3 62°; N1-N2-C3-C4 -173°; C7-N8-C9-N10 178°; N8-C9-N10-H26 33°; N8-C12-S13-H29 -79°	0.66
3	H14-N1-N2-C3 88°; N1-N2-C3-C4 -67°; C7-N8-C9-N10 169°; N8-C9-N10-H26 28°; N8-C12-S13-H29 165°	0.74
4	H14-N1-N2-C3 -94°; N1-N2-C3-C4 -174°; C7-N8-C9-N10 178°; N8-C9-N10-H26 -169°; N8-C12-S13-H29 175°	1.87

NN[C@@H]1CCCCS1:

conformer	shape	ΔE (kcal/mol)
1	H9-N1-N2-C3 -87°; N1-N2-C3-C4 65°; N2 on C3 equatorial	0.00
2	H9-N1-N2-C3 -161°; N1-N2-C3-C4 -166°; N2 on C3 axial	1.95
3	H9-N1-N2-C3 93°; N1-N2-C3-C4 -65°; N2 on C3 equatorial	2.59
4	H9-N1-N2-C3 -81°; N1-N2-C3-C4 81°; N2 on C3 axial	2.80
5	H9-N1-N2-C3 -86°; N1-N2-C3-C4 -68°; N2 on C3 equatorial	2.85

NN[C@@H]1CCCCc2c(CO[C@@H]3CS[C@@H]4CCSC[C@H]34)cccc21:

conformer	shape	ΔE (kcal/mol)
1	H25-N1-N2-C3 -85°; N1-N2-C3-C4 -70°; C8-C9-C10-O11 65°; C9-C10-O11-C12 65°; C10-O11-C12-C13 -91°	0.00
2	H25-N1-N2-C3 -31°; N1-N2-C3-C4 -68°; C8-C9-C10-O11 60°; C9-C10-O11-C12 54°; C10-O11-C12-C13 -171°	0.63
3	H25-N1-N2-C3 -85°; N1-N2-C3-C4 -163°; C8-C9-C10-O11 69°; C9-C10-O11-C12 -171°; C10-O11-C12-C13 -69°	1.02
4	H25-N1-N2-C3 -85°; N1-N2-C3-C4 -50°; C8-C9-C10-O11 63°; C9-C10-O11-C12 59°; C10-O11-C12-C13 -177°	3.08
5	H25-N1-N2-C3 85°; N1-N2-C3-C4 -165°; C8-C9-C10-O11 70°; C9-C10-O11-C12 -172°; C10-O11-C12-C13 -69°	3.15

NN[C@@H]1CCCCc2c(CO[C@@H]3CS[C@H]4CCSC[C@@H]43)cccc21:

conformer	shape	ΔE (kcal/mol)
1	H25-N1-N2-C3 32°; N1-N2-C3-C4 -161°; C8-C9-C10-O11 -70°; C9-C10-O11-C12 -62°; C10-O11-C12-C13 -70°; S14 on C15 equatorial; C12 on C20 equatorial	0.00
2	H25-N1-N2-C3 -157°; N1-N2-C3-C4 -161°; C8-C9-C10-O11 -69°; C9-C10-O11-C12 -60°; C10-O11-C12-C13 -68°; S14 on C15 equatorial; C12 on C20 equatorial	1.73
3	H25-N1-N2-C3 -84°; N1-N2-C3-C4 -160°; C8-C9-C10-O11 64°; C9-C10-O11-C12 68°; C10-O11-C12-C13 -94°	6.02
4	H25-N1-N2-C3 83°; N1-N2-C3-C4 -161°; C8-C9-C10-O11 64°; C9-C10-O11-C12 66°; C10-O11-C12-C13 -95°	7.78
5	H25-N1-N2-C3 -157°; N1-N2-C3-C4 -64°; C8-C9-C10-O11 73°; C9-C10-O11-C12 -170°; C10-O11-C12-C13 54°; S14 on C15 equatorial; C12 on C20 equatorial	8.46

NN[C@@H]1CCCCc2c(CO[C@H]3CS[C@@H]4CCSC[C@@H]34)cccc21:

conformer	shape	ΔE (kcal/mol)
1	H25-N1-N2-C3 -84°; N1-N2-C3-C4 -165°; C8-C9-C10-O11 69°; C9-C10-O11-C12 84°; C10-O11-C12-C13 121°; S14 on C15 equatorial; C12 on C20 equatorial	0.00
2	H25-N1-N2-C3 -158°; N1-N2-C3-C4 -165°; C8-C9-C10-O11 64°; C9-C10-O11-C12 69°; C10-O11-C12-C13 92°; S14 on C15 equatorial; C12 on C20 equatorial	0.08
3	H25-N1-N2-C3 32°; N1-N2-C3-C4 -165°; C8-C9-C10-O11 116°; C9-C10-O11-C12 -66°; C10-O11-C12-C13 136°; S14 on C15 equatorial; C12 on C20 equatorial	2.35
4	H25-N1-N2-C3 -156°; N1-N2-C3-C4 -164°; C8-C9-C10-O11 176°; C9-C10-O11-C12 -106°; C10-O11-C12-C13 74°; S14 on C15 equatorial; C12 on C20 equatorial	3.18
5	H25-N1-N2-C3 -85°; N1-N2-C3-C4 -65°; C8-C9-C10-O11 65°; C9-C10-O11-C12 178°; C10-O11-C12-C13 74°	5.11